**Geometry (calculated, isolated molecules, Å, at the energy minimum)**

24
C7H14O2S
H 2.5109 -1.8690 -1.2171
H 0.1944 -1.9392 -2.3091
H -0.3389 -2.7072 0.6063
O -0.8293 3.1750 0.9684
H -2.4139 1.1744 -0.1518
C 0.3940 0.8663 0.9093
C 0.5366 0.9342 -0.6025
H -1.3995 -3.0570 -0.8657
C 1.7270 0.1222 -1.1066
H 1.7465 -1.5171 0.3181
H 2.6520 0.5384 -0.7024
C 1.6546 -1.3687 -0.7593
H 1.2789 1.2537 1.4186
H -2.4148 0.0609 1.2574
H -3.2140 1.6523 1.3681
C 0.3893 -2.0051 -1.2428
O -0.9236 1.7156 2.9779
S -0.9229 1.8671 1.5515
H 1.7830 0.2320 -2.1915
C -2.3881 1.0966 0.9306
H 0.2068 -0.1435 1.2731
H 0.6450 1.9771 -0.8982
H -0.3743 0.5574 -1.0713
C -0.4998 -2.6164 -0.4609
SMILES: C=CCCCCS(C)(=O)=O

25
C7H12O5S
O -2.9425 0.6741 -1.0275
O 1.6434 0.4488 0.9737
H -1.5668 1.0568 1.1851
H 1.2054 0.7988 -1.5784
H -2.1985 -1.6198 -2.4644
H -2.7374 -2.8209 -1.2407
C 3.9698 0.3395 1.2670
C 0.4582 1.0797 0.4586
H 4.0049 -0.6669 0.8551
O 2.8605 2.0925 0.0414
O -0.2101 -0.5743 -1.0329
C -1.0408 -0.7496 0.0875
C 0.2798 0.7721 -1.0135
C -2.9129 -1.8420 -1.6779
H -0.4830 -0.0201 2.0772
H -0.4545 1.4497 -1.4524
H 4.8842 0.8719 1.0328
S -2.7668 -0.6156 -0.4195
H -3.9335 -1.7672 -2.0456
O -3.5751 -0.9945 0.7043
H 0.4977 2.1452 0.6653
C -0.7279 0.3690 1.0943
C 2.8027 1.0768 0.6847
H -0.9063 -1.7561 0.4813
H 3.8495 0.2521 2.3446
SMILES: CC(=O)O[C@H]1CO[C@H](S(C)(=O)=O)C1

12
C3H6O3
H 1.5020 1.7278 0.4550
C 1.1084 0.7145 0.4217
H 1.0512 0.2736 1.4141
H -1.7684 0.1672 0.8488
O 1.8836 -0.1150 -0.4762
C -1.2046 -0.3711 0.0866
H -0.5176 1.4079 -0.9238
H -0.0820 -1.9317 0.0579
C -0.1102 0.5132 -0.4534
O -0.6842 -1.5310 0.6929
O 0.7112 -0.2349 -1.3933
H -1.8892 -0.6205 -0.7302
SMILES: OC[C@H]1COO1

27
C9H16SSi
C 0.4560 0.4523 -0.1606
C -0.1513 2.4266 1.2821
C -0.9968 -3.9638 -2.3027
H -0.6329 -1.1976 1.7935
H -3.0363 -3.7570 -2.9805
H 2.7865 1.8459 -0.4279
C -1.2054 -2.0211 -0.7588
H 0.0876 0.9020 -1.0901
H -0.7409 2.8326 0.4585
H 1.2833 -0.2010 -0.4602
C 1.7489 0.9499 1.9402
C -2.3561 -2.2914 -1.4646
H 2.3695 3.2314 0.5867
H -3.2574 -1.7069 -1.3509
S 0.0182 -3.1484 -1.1962
C 1.9570 2.4380 -0.0388
H 2.1541 1.7354 2.5799
C -2.2406 -3.3989 -2.3460
H 0.2368 3.2626 1.8657
H 1.4468 2.9022 -0.8840
C 0.9945 1.5613 0.7612
Si -0.9332 -0.6441 0.4555
H 2.5814 0.3376 1.5900
H -0.8222 1.8559 1.9268
H -2.2164 0.0858 0.5295
H 1.0999 0.3214 2.5498
H -0.6308 -4.8108 -2.8582
SMILES: CC(C)(C)C[SiH2]c1cccs1

13
C4H4ClF2NO
F 0.9347 2.7303 -0.5822
H -1.0382 -2.3933 0.8998
F 2.3480 1.0691 -0.6609
C -1.1777 -0.3619 0.1989
H 1.2218 1.3828 1.6961
H -1.7038 -2.1913 -0.7513
C 1.0414 1.3838 -0.4964
O -2.0644 0.2615 -0.3291
N -0.3309 0.1852 1.1719
Cl 0.6539 -2.1148 -0.7081
C -0.9715 -1.8425 -0.0334
C 0.6252 0.9631 0.8907
H 0.4617 0.9281 -1.2960
SMILES: O=C(CCl)/N=C\C(F)F

16
C5H8O2S
H -2.5448 -0.2366 0.3040
H 2.0755 0.0902 -3.0723
H 0.4986 1.7683 0.3135
H -3.2336 -0.5194 1.9311
O 2.1253 -0.8774 -1.1805
H 2.6808 1.1408 -0.8853
H 0.4545 -1.2783 0.6942
C -2.3717 -0.6704 1.2863
C 1.4700 -0.1220 -2.2007
C 0.7856 0.7411 0.1157
C 0.1974 -0.2324 0.8047
H 0.4384 -0.3980 -2.3778
H -2.1378 -1.7312 1.2141
O -1.2638 1.6436 1.9157
S -0.9906 0.1946 2.0484
C 1.8162 0.4871 -0.9110
SMILES: C[S@](=O)/C=C/[C@@H]1CO1